# Computed bond lengths and angles (gas phase, atoms numbered as in the SMILES, hydrogens last)

## F[C@H]1[C@H]2C=C[C@@H]12

| bond | length (Å) |
| --- | --- |
| F1-C2 | 1.362 |
| C2-C3 | 1.492 |
| C3-C4 | 1.514 |
| C4=C5 | 1.340 |
| C5-C6 | 1.514 |
| C6-C2 | 1.492 |
| C6-C3 | 1.556 |

| angle | value (degrees) |
| --- | --- |
| F1-C2-C3 | 122.0 |
| F1-C2-C6 | 121.9 |
| C3-C2-C6 | 62.8 |
| C2-C3-C4 | 110.0 |
| C2-C3-C6 | 58.6 |
| C4-C3-C6 | 85.9 |
| C3-C4-C5 | 94.1 |
| C4-C5-C6 | 94.1 |
| C5-C6-C2 | 110.0 |
| C5-C6-C3 | 85.9 |
| C2-C6-C3 | 58.6 |

## NC(=O)[C@H]1[C@@H]2C=C[C@@H]21

| bond | length (Å) |
| --- | --- |
| N1-C2 | 1.359 |
| C2=O3 | 1.217 |
| C2-C4 | 1.495 |
| C4-C5 | 1.520 |
| C5-C6 | 1.517 |
| C6=C7 | 1.345 |
| C7-C8 | 1.516 |
| C8-C4 | 1.520 |
| C8-C5 | 1.508 |

| angle | value (degrees) |
| --- | --- |
| N1-C2-O3 | 122.4 |
| N1-C2-C4 | 114.9 |
| O3-C2-C4 | 122.7 |
| C2-C4-C5 | 115.5 |
| C2-C4-C8 | 115.5 |
| C5-C4-C8 | 59.5 |
| C4-C5-C6 | 108.3 |
| C4-C5-C8 | 60.3 |
| C6-C5-C8 | 86.9 |
| C5-C6-C7 | 93.1 |
| C6-C7-C8 | 93.1 |
| C7-C8-C4 | 108.4 |
| C7-C8-C5 | 86.9 |
| C4-C8-C5 | 60.3 |

## O=C(O)[C@H]1[C@@H]2C=C[C@@H]21

| bond | length (Å) |
| --- | --- |
| O1=C2 | 1.205 |
| C2-O3 | 1.348 |
| C2-C4 | 1.483 |
| C4-C5 | 1.522 |
| C5-C6 | 1.517 |
| C6=C7 | 1.345 |
| C7-C8 | 1.517 |
| C8-C4 | 1.522 |
| C8-C5 | 1.506 |

| angle | value (degrees) |
| --- | --- |
| O1-C2-O3 | 122.8 |
| O1-C2-C4 | 125.3 |
| O3-C2-C4 | 111.9 |
| C2-C4-C5 | 115.2 |
| C2-C4-C8 | 115.2 |
| C5-C4-C8 | 59.3 |
| C4-C5-C6 | 108.1 |
| C4-C5-C8 | 60.3 |
| C6-C5-C8 | 87.0 |
| C5-C6-C7 | 93.0 |
| C6-C7-C8 | 93.0 |
| C7-C8-C4 | 108.1 |
| C7-C8-C5 | 86.9 |
| C4-C8-C5 | 60.4 |

## O=C[C@H]1[C@H]2C=C[C@@H]12

| bond | length (Å) |
| --- | --- |
| O1=C2 | 1.210 |
| C2-C3 | 1.482 |
| C3-C4 | 1.524 |
| C4-C5 | 1.518 |
| C5=C6 | 1.343 |
| C6-C7 | 1.518 |
| C7-C3 | 1.524 |
| C7-C4 | 1.510 |

| angle | value (degrees) |
| --- | --- |
| O1-C2-C3 | 122.5 |
| C2-C3-C4 | 123.2 |
| C2-C3-C7 | 123.4 |
| C4-C3-C7 | 59.4 |
| C3-C4-C5 | 110.6 |
| C3-C4-C7 | 60.3 |
| C5-C4-C7 | 86.9 |
| C4-C5-C6 | 93.1 |
| C5-C6-C7 | 93.1 |
| C6-C7-C3 | 110.6 |
| C6-C7-C4 | 86.9 |
| C3-C7-C4 | 60.3 |

## O=[N+]([O-])c1ccc([C@H]2[C@@H]3C=C[C@@H]32)cc1

| bond | length (Å) |
| --- | --- |
| O1=N2 | 1.222 |
| N2-O3 | 1.222 |
| N2-C4 | 1.466 |
| C4:C5 | 1.385 |
| C5:C6 | 1.388 |
| C6:C7 | 1.396 |
| C7-C8 | 1.482 |
| C8-C9 | 1.523 |
| C9-C10 | 1.514 |
| C10=C11 | 1.345 |
| C11-C12 | 1.514 |
| C7:C13 | 1.400 |
| C13:C14 | 1.386 |
| C14:C4 | 1.387 |
| C12-C8 | 1.524 |
| C12-C9 | 1.514 |

| angle | value (degrees) |
| --- | --- |
| O1-N2-O3 | 124.7 |
| O1-N2-C4 | 117.6 |
| O3-N2-C4 | 117.6 |
| N2-C4-C5 | 119.0 |
| N2-C4-C14 | 118.9 |
| C5-C4-C14 | 122.1 |
| C4-C5-C6 | 118.4 |
| C5-C6-C7 | 121.2 |
| C6-C7-C8 | 119.3 |
| C6-C7-C13 | 118.7 |
| C8-C7-C13 | 121.9 |
| C7-C8-C9 | 118.8 |
| C7-C8-C12 | 118.7 |
| C9-C8-C12 | 59.6 |

## OCC[C@@H]1[C@@H]2C=C[C@@H]21

| bond | length (Å) |
| --- | --- |
| O1-C2 | 1.424 |
| C2-C3 | 1.512 |
| C3-C4 | 1.504 |
| C4-C5 | 1.516 |
| C5-C6 | 1.515 |
| C6=C7 | 1.344 |
| C7-C8 | 1.514 |
| C8-C4 | 1.513 |
| C8-C5 | 1.530 |

| angle | value (degrees) |
| --- | --- |
| O1-C2-C3 | 107.9 |
| C2-C3-C4 | 111.7 |
| C3-C4-C5 | 124.0 |
| C3-C4-C8 | 125.0 |
| C5-C4-C8 | 60.7 |
| C4-C5-C6 | 110.8 |
| C4-C5-C8 | 59.5 |
| C6-C5-C8 | 86.4 |
| C5-C6-C7 | 93.5 |
| C6-C7-C8 | 93.5 |
| C7-C8-C4 | 110.9 |
| C7-C8-C5 | 86.5 |
| C4-C8-C5 | 59.8 |